# Computed isomers of C8H14O3 (gas phase, 298.15 K, machine-learned potential, ±0.2 kcal/mol)

{"isomer": "CC(C)(C)[C@@H](O)/C=C\\C(=O)O", "enthalpy_above_the_lowest_of_these_kcal_per_mol": 0.7}
{"isomer": "CC(C)(C)[C@@H](O)/C=C/C(=O)O", "enthalpy_above_the_lowest_of_these_kcal_per_mol": 0.0}